Bond lengths and angles (calculated, isolated molecules, atoms numbered as in the SMILES, hydrogens last):

O=C[C@@H]1[C@H](CO[C@H]2CCC[C@@H]2/C=N\O)N[C@@]2(OC(F)(F)F)CC[C@H]12

| bond | length (Å) |
| --- | --- |
| O1=C2 | 1.213 |
| C2-C3 | 1.513 |
| C3-C4 | 1.588 |
| C4-C5 | 1.511 |
| C5-O6 | 1.410 |
| O6-C7 | 1.415 |
| C7-C8 | 1.523 |
| C8-C9 | 1.529 |
| C9-C10 | 1.546 |
| C10-C11 | 1.550 |
| C11-C12 | 1.494 |
| C12=N13 | 1.276 |
| N13-O14 | 1.408 |
| C4-N15 | 1.503 |
| N15-C16 | 1.417 |
| C16-O17 | 1.482 |
| O17-C18 | 1.331 |
| C18-F19 | 1.343 |
| C18-F20 | 1.343 |
| C18-F21 | 1.324 |
| C16-C22 | 1.552 |
| C22-C23 | 1.573 |
| C23-C24 | 1.555 |
| C24-C3 | 1.524 |
| C11-C7 | 1.521 |
| C24-C16 | 1.497 |

| angle | value (degrees) |
| --- | --- |
| O1-C2-C3 | 120.7 |
| C2-C3-C4 | 114.0 |
| C2-C3-C24 | 119.1 |
| C4-C3-C24 | 96.5 |
| C3-C4-C5 | 114.2 |
| C3-C4-N15 | 108.0 |
| C5-C4-N15 | 112.8 |
| C4-C5-O6 | 108.7 |
| C5-O6-C7 | 113.2 |
| O6-C7-C8 | 115.7 |
| O6-C7-C11 | 109.1 |
| C8-C7-C11 | 103.6 |
| C7-C8-C9 | 102.0 |
| C8-C9-C10 | 105.1 |

CN(C)[C@@](N)(O)Cc1ccc(N)cc1

| bond | length (Å) |
| --- | --- |
| C1-N2 | 1.457 |
| N2-C3 | 1.460 |
| N2-C4 | 1.457 |
| C4-N5 | 1.448 |
| C4-O6 | 1.422 |
| C4-C7 | 1.539 |
| C7-C8 | 1.503 |
| C8:C9 | 1.396 |
| C9:C10 | 1.387 |
| C10:C11 | 1.397 |
| C11-N12 | 1.398 |
| C11:C13 | 1.394 |
| C13:C14 | 1.390 |
| C14:C8 | 1.394 |

| angle | value (degrees) |
| --- | --- |
| C1-N2-C3 | 108.7 |
| C1-N2-C4 | 113.4 |
| C3-N2-C4 | 112.4 |
| N2-C4-N5 | 106.8 |
| N2-C4-O6 | 113.5 |
| N2-C4-C7 | 110.2 |
| N5-C4-O6 | 107.1 |
| N5-C4-C7 | 114.3 |
| O6-C4-C7 | 105.2 |
| C4-C7-C8 | 113.3 |
| C7-C8-C9 | 121.4 |
| C7-C8-C14 | 120.9 |
| C9-C8-C14 | 117.6 |
| C8-C9-C10 | 121.2 |

CC(C)(C)c1cccc(S(=O)(=O)NCBr)c1

| bond | length (Å) |
| --- | --- |
| C1-C2 | 1.532 |
| C2-C3 | 1.527 |
| C2-C4 | 1.533 |
| C2-C5 | 1.524 |
| C5:C6 | 1.400 |
| C6:C7 | 1.389 |
| C7:C8 | 1.389 |
| C8:C9 | 1.388 |
| C9-S10 | 1.757 |
| S10=O11 | 1.426 |
| S10=O12 | 1.424 |
| S10-N13 | 1.650 |
| N13-C14 | 1.412 |
| C14-Br15 | 1.989 |
| C9:C16 | 1.392 |
| C16:C5 | 1.392 |

| angle | value (degrees) |
| --- | --- |
| C1-C2-C3 | 108.5 |
| C1-C2-C4 | 109.6 |
| C1-C2-C5 | 109.6 |
| C3-C2-C4 | 108.3 |
| C3-C2-C5 | 112.0 |
| C4-C2-C5 | 108.8 |
| C2-C5-C6 | 120.0 |
| C2-C5-C16 | 122.3 |
| C6-C5-C16 | 117.7 |
| C5-C6-C7 | 121.8 |
| C6-C7-C8 | 120.2 |
| C7-C8-C9 | 118.1 |
| C8-C9-S10 | 119.0 |
| C8-C9-C16 | 121.9 |